Geometry and vibrations of O=CN1CC1, C3H5NO (computed, gas phase, Å, at the energy minimum)

Harmonic vibrations (cm^-1): 135, 265, 340, 645, 814, 828, 954, 1023, 1058, 1084, 1131, 1141, 1184, 1187, 1367, 1407, 1501, 1532, 1765, 3008, 3129, 3141, 3226, 3241
Zero-point energy: 210 kJ/mol
Entropy at 298.15 K (vibrations below 60 cm^-1 counted as 60): 295.5 J/(mol K)
Rotational constants (GHz): 14.322, 4.102, 3.579

10
O=CN1CC1
C -1.3239 -0.2348 0.6891
C 0.4262 -0.1138 -1.0185
H 1.9910 -0.1516 0.5805
H -1.3502 -0.1281 1.7822
H 0.8503 1.2818 0.6369
C 1.0485 0.2799 0.2795
N -0.0783 -0.6428 0.2290
O -2.2947 -0.0755 -0.0068
H -0.2013 0.6103 -1.5193
H 0.9324 -0.8254 -1.6525